Bond lengths and angles, calculated (isolated molecules, atoms numbered as in the SMILES, hydrogens last)

CC(=O)N/C=C\N(C)Cc1ccccc1

bond: length (Å)
C1-C2: 1.507
C2=O3: 1.216
C2-N4: 1.369
N4-C5: 1.385
C5=C6: 1.335
C6-N7: 1.428
N7-C8: 1.457
N7-C9: 1.472
C9-C10: 1.502
C10:C11: 1.396
C11:C12: 1.389
C12:C13: 1.393
C13:C14: 1.390
C14:C15: 1.392
C15:C10: 1.391

angle: value (degrees)
C1-C2-O3: 122.6
C1-C2-N4: 114.8
O3-C2-N4: 122.5
C2-N4-C5: 122.6
N4-C5-C6: 122.9
C5-C6-N7: 122.2
C6-N7-C8: 110.1
C6-N7-C9: 111.5
C8-N7-C9: 110.4
N7-C9-C10: 111.1
C9-C10-C11: 119.6
C9-C10-C15: 121.4
C11-C10-C15: 118.9
C10-C11-C12: 120.7

C[C@H](N)CC1CC1

bond: length (Å)
C1-C2: 1.518
C2-N3: 1.463
C2-C4: 1.523
C4-C5: 1.506
C5-C6: 1.506
C6-C7: 1.504
C7-C5: 1.501

angle: value (degrees)
C1-C2-N3: 108.7
C1-C2-C4: 111.0
N3-C2-C4: 109.3
C2-C4-C5: 113.7
C4-C5-C6: 120.1
C4-C5-C7: 119.4
C6-C5-C7: 60.0
C5-C6-C7: 59.8
C6-C7-C5: 60.2

C[C@H](C/C=N/O)c1ccccc1N

bond: length (Å)
C1-C2: 1.529
C2-C3: 1.530
C3-C4: 1.494
C4=N5: 1.272
N5-O6: 1.406
C2-C7: 1.516
C7:C8: 1.395
C8:C9: 1.389
C9:C10: 1.390
C10:C11: 1.386
C11:C12: 1.398
C12-N13: 1.403
C12:C7: 1.404

angle: value (degrees)
C1-C2-C3: 109.7
C1-C2-C7: 110.9
C3-C2-C7: 112.0
C2-C3-C4: 115.7
C3-C4-N5: 121.3
C4-N5-O6: 110.5
C2-C7-C8: 119.7
C2-C7-C12: 121.9
C8-C7-C12: 118.4
C7-C8-C9: 122.2
C8-C9-C10: 119.0
C9-C10-C11: 119.9
C10-C11-C12: 121.2
C11-C12-N13: 120.0